# Computed conformers (isolated molecules, atoms numbered as in the SMILES, hydrogens last, ±0.004 eV)

## CN[C@H](CCO)[C@H]1CCCS[C@H]1OCS(N)(=O)=O

conformer,shape,energy above the lowest (eV)
1,C1-N2-C3-C4 -63°; N2-C3-C4-C5 -63°; C3-C4-C5-O6 176°; C4-C5-O6-H28 -176°; N2-C3-C7-C8 178°; C3 on C7 equatorial; O13 on C12 axial; hydrogen bond N2-H···O18 2.19 Å,0.000
2,C1-N2-C3-C4 64°; N2-C3-C4-C5 43°; C3-C4-C5-O6 48°; C4-C5-O6-H28 63°; N2-C3-C7-C8 -171°; hydrogen bond N16-H···N2 2.06 Å,0.078
3,C1-N2-C3-C4 -60°; N2-C3-C4-C5 -51°; C3-C4-C5-O6 176°; C4-C5-O6-H28 63°; N2-C3-C7-C8 -156°; C3 on C7 equatorial; O13 on C12 axial,0.175
4,C1-N2-C3-C4 -61°; N2-C3-C4-C5 104°; C3-C4-C5-O6 178°; C4-C5-O6-H28 60°; N2-C3-C7-C8 -163°; C3 on C7 equatorial; O13 on C12 axial,0.208
5,C1-N2-C3-C4 50°; N2-C3-C4-C5 157°; C3-C4-C5-O6 -46°; C4-C5-O6-H28 -60°; N2-C3-C7-C8 -159°; C3 on C7 equatorial; O13 on C12 axial,0.276

## CN[C@H](CCO)[C@@H]1CCCS[C@H]1OCS(N)(=O)=O

conformer,shape,energy above the lowest (eV)
1,C1-N2-C3-C4 -156°; N2-C3-C4-C5 52°; C3-C4-C5-O6 47°; C4-C5-O6-H28 -78°; N2-C3-C7-C8 14°; C3 on C7 equatorial; O13 on C12 equatorial; hydrogen bond N16-H···O6 1.94 Å,0.000
2,C1-N2-C3-C4 -76°; N2-C3-C4-C5 -75°; C3-C4-C5-O6 58°; C4-C5-O6-H28 179°; N2-C3-C7-C8 -56°; C3 on C7 axial; O13 on C12 axial; hydrogen bond N2-H···O6 2.14 Å,0.002
3,C1-N2-C3-C4 57°; N2-C3-C4-C5 72°; C3-C4-C5-O6 -65°; C4-C5-O6-H28 177°; N2-C3-C7-C8 73°; C3 on C7 equatorial; O13 on C12 equatorial; hydrogen bond N2-H···O6 2.20 Å; hydrogen bond N16-H···N2 1.88 Å,0.080
4,C1-N2-C3-C4 -165°; N2-C3-C4-C5 59°; C3-C4-C5-O6 -70°; C4-C5-O6-H28 48°; N2-C3-C7-C8 37°; C3 on C7 equatorial; O13 on C12 equatorial; hydrogen bond O6-H···N2 1.97 Å,0.099
5,C1-N2-C3-C4 -75°; N2-C3-C4-C5 -60°; C3-C4-C5-O6 70°; C4-C5-O6-H28 68°; N2-C3-C7-C8 -61°; hydrogen bond N2-H···O6 2.19 Å,0.233

## CN[C@H](CCO)[C@@H]1CCCS[C@@H]1OCS(N)(=O)=O

conformer,shape,energy above the lowest (eV)
1,C1-N2-C3-C4 57°; N2-C3-C4-C5 71°; C3-C4-C5-O6 67°; C4-C5-O6-H28 60°; N2-C3-C7-C8 -40°; C3 on C7 equatorial; O13 on C12 axial; hydrogen bond O6-H···O18 2.05 Å; hydrogen bond N16-H···O6 2.08 Å,0.000
2,C1-N2-C3-C4 -148°; N2-C3-C4-C5 71°; C3-C4-C5-O6 75°; C4-C5-O6-H28 -77°; N2-C3-C7-C8 -35°; C3 on C7 equatorial; O13 on C12 axial; hydrogen bond O6-H···O18 2.14 Å; hydrogen bond N16-H···O6 1.88 Å,0.021
3,C1-N2-C3-C4 -120°; N2-C3-C4-C5 70°; C3-C4-C5-O6 156°; C4-C5-O6-H28 58°; N2-C3-C7-C8 -66°; C3 on C7 equatorial; O13 on C12 axial; hydrogen bond N16-H···O6 2.00 Å,0.162
4,C1-N2-C3-C4 -99°; N2-C3-C4-C5 41°; C3-C4-C5-O6 -71°; C4-C5-O6-H28 39°; N2-C3-C7-C8 47°; C3 on C7 equatorial; O13 on C12 axial; hydrogen bond N2-H···O13 2.26 Å; hydrogen bond O6-H···N2 1.98 Å,0.292
5,C1-N2-C3-C4 55°; N2-C3-C4-C5 66°; C3-C4-C5-O6 -63°; C4-C5-O6-H28 46°; N2-C3-C7-C8 57°; C3 on C7 equatorial; O13 on C12 axial; hydrogen bond N2-H···O13 2.20 Å; hydrogen bond O6-H···N2 1.99 Å,0.337

## COc1ccc(COC(=S)CCl)cc1

conformer,shape,energy above the lowest (eV)
1,C1-O2-C3-C4 180°; C5-C6-C7-O8 -55°; C6-C7-O8-C9 -78°; C7-O8-C9-S10 -7°; O8-C9-C11-Cl12 -67°,0.000
2,C1-O2-C3-C4 -1°; C5-C6-C7-O8 -118°; C6-C7-O8-C9 -177°; C7-O8-C9-S10 -4°; O8-C9-C11-Cl12 -64°,0.001
3,C1-O2-C3-C4 -2°; C5-C6-C7-O8 80°; C6-C7-O8-C9 -180°; C7-O8-C9-S10 -4°; O8-C9-C11-Cl12 -72°,0.003
4,C1-O2-C3-C4 -179°; C5-C6-C7-O8 131°; C6-C7-O8-C9 -76°; C7-O8-C9-S10 -7°; O8-C9-C11-Cl12 -68°,0.003
5,C1-O2-C3-C4 178°; C5-C6-C7-O8 78°; C6-C7-O8-C9 -178°; C7-O8-C9-S10 3°; O8-C9-C11-Cl12 71°,0.007

## C1CC[C@H]2O[C@H]3CCSC[C@@H]3[C@H]2C1

conformer,shape,energy above the lowest (eV)
1,O5 on C4 equatorial; C11 on C12 axial; O5 on C6 equatorial; C12 on C11 equatorial,0.000
2,differs in other angles,0.072
3,differs in other angles,0.278
4,differs in other angles,0.297

## C1CC[C@H]2O[C@H]3CCSC[C@@H]3[C@@H]2C1

conformer,shape,energy above the lowest (eV)
1,O5 on C4 equatorial; C11 on C12 equatorial; O5 on C6 equatorial; C12 on C11 equatorial,0.000
2,differs in other angles,0.122
3,differs in other angles,0.185
4,differs in other angles,0.327